Computed isomers (gas phase, 298.15 K, ±0.9 kJ/mol)

C10H8N2OS:

isomer                              relative enthalpy (kJ/mol)
N#Cc1ccc([C@@H]2NC(=O)[C@@H]2S)cc1  0
N#Cc1ccc([C@@H]2NC(=O)[C@H]2S)cc1   0

C5H10FNO2:

isomer          relative enthalpy (kJ/mol)
CO/C(CCF)=N\CO  13
CO/C(CCF)=N/CO  0